Dissociation curves, computed (isolated molecules, molecules kept rigid in the shapes that they have in contact, zero with the same shapes far apart, ±0.1 kcal/mol)

N[C@@H](O)CO and COC (dimethyl ether), H···O:

distance (Å): energy (kcal/mol)
1.45: -1.7
1.65: -6.4
1.85: -7.3
2.05: -6.8
2.25: -5.9
2.55: -4.4
2.85: -3.2
3.35: -1.9
3.85: -1.2
4.85: -0.6
5.85: -0.3
7.85: -0.1

COC(C)=C=O and C#C (acetylene), O···H:

1.79: -0.8
1.99: -2.6
2.19: -3.0
2.39: -2.8
2.59: -2.4
2.89: -1.8
3.19: -1.3
3.69: -0.7
4.19: -0.4
5.19: -0.2
6.19: -0.1
8.19: 0.0